Computed isomers (isolated molecules, 298.15 K, machine-learned potential, ±0.9 kJ/mol)

**C8H15NO**

isomer,enthalpy above the lowest of these (kJ/mol)
CC(=O)N[C@H]1C[C@@H](C)[C@@H]1C,0.0
CC(=O)N[C@H]1C[C@H](C)[C@@H]1C,6.0
CC(=O)N[C@H]1C[C@@H](C)[C@H]1C,6.6
CC(=O)N[C@H]1C[C@H](C)[C@H]1C,6.6

**C4H4ClNO4**

isomer,enthalpy above the lowest of these (kJ/mol)
O=C1O[C@H](Cl)C[C@H]1[N+](=O)[O-],0.0
O=C1O[C@H](Cl)C[C@@H]1[N+](=O)[O-],10.0

**C14H18O2**

isomer,enthalpy above the lowest of these (kJ/mol)
Cc1ccc([C@H]2CC[C@@H](CC(=O)O)C2)cc1,0.0
Cc1ccc([C@H]2CC[C@H](CC(=O)O)C2)cc1,0.3

**C11H13Cl**

isomer,enthalpy above the lowest of these (kJ/mol)
CC/C=C/Cc1ccc(Cl)cc1,0.0
CC/C=C\Cc1ccc(Cl)cc1,5.4

**C8H16BNO3**

isomer,enthalpy above the lowest of these (kJ/mol)
OC[C@]1(B(O)O)C[C@H]2CCN[C@H]2C1,0.0
OC[C@]1(B(O)O)C[C@@H]2CCN[C@@H]2C1,3.4
OC[C@]1(B(O)O)C[C@H]2CCN[C@@H]2C1,40.3
OC[C@]1(B(O)O)C[C@@H]2CCN[C@H]2C1,42.3

**C8H12Cl2N4O3**

isomer,enthalpy above the lowest of these (kJ/mol)
NN[C@]1(Cl)COC[C@]23NCN[C@@]2(Cl)[C@@]31C(=O)O,0.0
NN[C@]1(Cl)COC[C@]23NCN[C@@]2(Cl)[C@]31C(=O)O,164.0